Calculated positions (bohr) and forces (hartree/bohr, ±0.00018), a distorted molecule. Atoms in the order of the SMILES, hydrogens last

## COC(=O)[C@@H]1C(=O)NC(=O)[C@H]1O

Energy above the relaxed shape: 0.0481 hartree

Positions:
C1 -1.693 -6.099 -0.085
O2 -1.770 -3.678 0.881
C3 -0.002 -2.181 -0.167
O4 1.423 -2.761 -1.594
C5 -0.268 0.531 0.587
C6 -1.680 2.101 -1.336
O7 -3.631 1.478 -2.532
N8 -0.575 4.345 -1.758
C9 1.561 4.737 0.008
O10 2.896 6.569 0.335
C11 2.147 1.972 0.867
O12 2.838 2.141 3.438
H13 -0.024 -6.948 0.411
H14 -1.937 -6.159 -2.139
H15 -3.305 -6.954 0.847
H16 -1.482 0.592 2.401
H17 -1.468 5.789 -2.655
H18 3.501 0.984 -0.384
H19 4.129 3.408 3.580

Forces:
C1 -0.0500 -0.0122 -0.0151
O2 0.0063 0.0410 0.0067
C3 -0.1288 0.0645 0.1107
O4 0.1388 -0.0681 -0.1332
C5 -0.0407 0.0165 0.0442
C6 -0.0777 -0.0360 -0.0509
O7 0.0460 0.0070 0.0343
N8 0.0497 0.0453 0.0431
C9 0.0067 -0.0213 -0.0511
O10 -0.0304 -0.0203 0.0001
C11 0.0020 0.0178 0.0219
O12 0.0060 -0.0118 -0.0023
H13 0.0403 -0.0262 0.0106
H14 0.0004 0.0025 0.0043
H15 0.0022 -0.0109 -0.0042
H16 0.0211 0.0045 -0.0255
H17 0.0015 -0.0081 0.0012
H18 0.0044 0.0143 0.0052
H19 0.0020 0.0014 -0.0002

Bond to hydrogen, length, relaxed length, force on H away from its neighbour:
C1–H13 1.937 2.052 0.0489
C1–H14 2.069 2.053 -0.0044
C1–H15 2.049 2.046 0.0009
C5–H16 2.184 2.058 -0.0328
N8–H17 1.920 1.904 -0.0073
C11–H18 2.092 2.071 -0.0070
O12–H19 1.814 1.820 0.0024